## Bonds broken and formed, computed (isolated molecules, 298.15 K, bond dissociation enthalpies in kcal/mol, ±0.6 kcal/mol)

Cc1ccc(COP(=O)(O)O)cc1 + chlorine, ClCl -> O=P(O)(O)OCc1ccc(CCl)cc1 + hydrogen chloride, Cl
Broken: C-H in Cc1ccc(COP(=O)(O)O)cc1 89.7, Cl-Cl in chlorine, ClCl 57.8
Formed: C-Cl in O=P(O)(O)OCc1ccc(CCl)cc1 71.1, H-Cl in hydrogen chloride, Cl 103.0
ΔH = 147.5 - 174.1 = -26.6 kcal/mol

C=CC(CC=O)C(=O)O + hydrogen peroxide, OO -> C=CC(CO)C(=O)O + formic acid, O=CO
Broken: C-C in C=CC(CC=O)C(=O)O 85.3, O-O in hydrogen peroxide, OO 50.1
Formed: C-O in C=CC(CO)C(=O)O 96.5, C-O in formic acid, O=CO 109.2
ΔH = 135.4 - 205.7 = -70.3 kcal/mol